Calculated enthalpies of isomers (isolated molecules, 298.15 K, from a machine-learned potential, ±0.9 kJ/mol)

C5H7NO4:

isomer: enthalpy above the lowest of these (kJ/mol)
CC(=O)OC/N=C/C(=O)O: 0
CC(=O)OC/N=C\C(=O)O: 15

C10H16F2N2:

FC(F)[C@]1(/N=C/C2CC2)CCCNC1: 0
FC(F)[C@]1(/N=C\C2CC2)CCCNC1: 16

C6H8F3NO2:

NC[C@H]1C[C@H](C(F)(F)F)OC1=O: 0
NC[C@H]1C[C@@H](C(F)(F)F)OC1=O: 4

C9H14OSi:

C#C/C=C/C(=O)C[Si](C)(C)C: 0
C#C/C=C\C(=O)C[Si](C)(C)C: 7

C7H10O2:

CC/C=C/C(=O)CC=O: 0
CC/C=C\C(=O)CC=O: 12

C5H8O2:

C=C/C=C/COO: 0
C=C/C=C\COO: 6